Isomers, calculated (gas phase, 298.15 K, machine-learned potential, ±0.3 kcal/mol)

**C14H20O2**

isomer	enthalpy above the lowest of these (kcal/mol)
COc1ccc([C@@H]2CC[C@@H](CO)CC2)cc1	0.0
COc1ccc([C@@H]2CC[C@H](CO)CC2)cc1	1.6

**C17H19NS**

isomer	enthalpy above the lowest of these (kcal/mol)
c1cnc2ccc(SC[C@]34CCC[C@H]3CC4)cc2c1	0.0
c1cnc2ccc(SC[C@]34CCC[C@@H]3CC4)cc2c1	24.9